A distorted molecule: computed forces (eV/Å, ±0.009) and positions (Å); atoms in the order of the SMILES, hydrogens last

## C=NOC(=O)COC

Energy above the relaxed shape: 0.266 eV

atom  Fx (eV/Å)  Fy (eV/Å)  Fz (eV/Å)  x (Å)   y (Å)   z (Å)
C1    -1.589     -0.756     -1.455     -0.386  -2.278  2.369
N2    0.657      -0.002     0.764      -0.507  -1.444  1.409
O3    0.171      0.933      -0.859     0.423   -0.401  1.660
C4    -0.541     -0.483     0.908      0.413   0.592   0.656
O5    -0.508     -0.871     -0.204     1.134   1.539   0.787
C6    1.557      2.095      0.314      -0.624  0.332   -0.470
O7    -0.870     -0.425     0.200      -0.587  1.457   -1.320
C8    1.397      -3.061     1.099      0.500   1.477   -2.196
H9    0.782      0.263      0.798      0.280   -2.178  3.177
H10   0.311      0.331      0.169      -1.051  -3.143  2.285
H11   -0.009     -0.819     -0.588     -0.332  -0.571  -0.954
H12   -0.409     -0.112     0.185      -1.607  0.253   -0.053
H13   -0.346     1.666      -1.496     0.379   2.266   -2.842
H14   -0.380     0.105      -0.187     1.456   1.585   -1.650
H15   -0.226     1.133      0.351      0.580   0.487   -2.755